Isomers of C7H17PSSi, computed (isolated molecules, 298.15 K, ±0.02 eV)

isomer: relative enthalpy (eV)
CP(C)CC(=S)[Si](C)(C)C: 0.177
CP(C)C(=S)C[Si](C)(C)C: 0.000